Bond lengths and angles, calculated (gas phase, atoms numbered as in the SMILES, hydrogens last):

C=CC#Cn1ncnc1[C@H](O)[C@@]1(Cl)C[C@H](S)C[C@@H](/C=N\O)[C@@H]1Cl:

{"bond": "C1=C2", "length_angstrom": 1.338}
{"bond": "C2-C3", "length_angstrom": 1.423}
{"bond": "C3#C4", "length_angstrom": 1.205}
{"bond": "C4-N5", "length_angstrom": 1.351}
{"bond": "N5:N6", "length_angstrom": 1.367}
{"bond": "N6:C7", "length_angstrom": 1.315}
{"bond": "C7:N8", "length_angstrom": 1.364}
{"bond": "N8:C9", "length_angstrom": 1.315}
{"bond": "C9-C10", "length_angstrom": 1.495}
{"bond": "C10-O11", "length_angstrom": 1.412}
{"bond": "C10-C12", "length_angstrom": 1.551}
{"bond": "C12-Cl13", "length_angstrom": 1.794}
{"bond": "C12-C14", "length_angstrom": 1.529}
{"bond": "C14-C15", "length_angstrom": 1.528}
{"bond": "C15-S16", "length_angstrom": 1.831}
{"bond": "C15-C17", "length_angstrom": 1.523}
{"bond": "C17-C18", "length_angstrom": 1.534}
{"bond": "C18-C19", "length_angstrom": 1.499}
{"bond": "C19=N20", "length_angstrom": 1.275}
{"bond": "N20-O21", "length_angstrom": 1.404}
{"bond": "C18-C22", "length_angstrom": 1.522}
{"bond": "C22-Cl23", "length_angstrom": 1.793}
{"bond": "C9:N5", "length_angstrom": 1.356}
{"bond": "C22-C12", "length_angstrom": 1.533}

{"angle": "C1-C2-C3", "value_degrees": 122.4}
{"angle": "C2-C3-C4", "value_degrees": 178.9}
{"angle": "C3-C4-N5", "value_degrees": 173.9}
{"angle": "C4-N5-N6", "value_degrees": 122.6}
{"angle": "C4-N5-C9", "value_degrees": 127.7}
{"angle": "N6-N5-C9", "value_degrees": 109.7}
{"angle": "N5-N6-C7", "value_degrees": 102.0}
{"angle": "N6-C7-N8", "value_degrees": 115.3}
{"angle": "C7-N8-C9", "value_degrees": 103.1}
{"angle": "N8-C9-C10", "value_degrees": 124.2}
{"angle": "N8-C9-N5", "value_degrees": 109.8}
{"angle": "C10-C9-N5", "value_degrees": 125.9}
{"angle": "C9-C10-O11", "value_degrees": 109.0}
{"angle": "C9-C10-C12", "value_degrees": 113.4}

C[Si](C)(C)/C=C/c1cccc(S)c1:

{"bond": "C1-Si2", "length_angstrom": 1.867}
{"bond": "Si2-C3", "length_angstrom": 1.869}
{"bond": "Si2-C4", "length_angstrom": 1.869}
{"bond": "Si2-C5", "length_angstrom": 1.862}
{"bond": "C5=C6", "length_angstrom": 1.344}
{"bond": "C6-C7", "length_angstrom": 1.471}
{"bond": "C7:C8", "length_angstrom": 1.397}
{"bond": "C8:C9", "length_angstrom": 1.390}
{"bond": "C9:C10", "length_angstrom": 1.387}
{"bond": "C10:C11", "length_angstrom": 1.397}
{"bond": "C11-S12", "length_angstrom": 1.765}
{"bond": "C11:C13", "length_angstrom": 1.390}
{"bond": "C13:C7", "length_angstrom": 1.398}

{"angle": "C1-Si2-C3", "value_degrees": 109.9}
{"angle": "C1-Si2-C4", "value_degrees": 110.0}
{"angle": "C1-Si2-C5", "value_degrees": 109.4}
{"angle": "C3-Si2-C4", "value_degrees": 109.3}
{"angle": "C3-Si2-C5", "value_degrees": 109.2}
{"angle": "C4-Si2-C5", "value_degrees": 109.0}
{"angle": "Si2-C5-C6", "value_degrees": 123.8}
{"angle": "C5-C6-C7", "value_degrees": 127.4}
{"angle": "C6-C7-C8", "value_degrees": 118.7}
{"angle": "C6-C7-C13", "value_degrees": 122.6}
{"angle": "C8-C7-C13", "value_degrees": 118.7}
{"angle": "C7-C8-C9", "value_degrees": 120.6}
{"angle": "C8-C9-C10", "value_degrees": 120.4}
{"angle": "C9-C10-C11", "value_degrees": 119.5}

C[Si](C)(C)/C=C\c1cccc(S)c1:

{"bond": "C1-Si2", "length_angstrom": 1.872}
{"bond": "Si2-C3", "length_angstrom": 1.868}
{"bond": "Si2-C4", "length_angstrom": 1.870}
{"bond": "Si2-C5", "length_angstrom": 1.877}
{"bond": "C5=C6", "length_angstrom": 1.344}
{"bond": "C6-C7", "length_angstrom": 1.473}
{"bond": "C7:C8", "length_angstrom": 1.397}
{"bond": "C8:C9", "length_angstrom": 1.388}
{"bond": "C9:C10", "length_angstrom": 1.391}
{"bond": "C10:C11", "length_angstrom": 1.393}
{"bond": "C11-S12", "length_angstrom": 1.764}
{"bond": "C11:C13", "length_angstrom": 1.394}
{"bond": "C13:C7", "length_angstrom": 1.393}

{"angle": "C1-Si2-C3", "value_degrees": 110.3}
{"angle": "C1-Si2-C4", "value_degrees": 108.2}
{"angle": "C1-Si2-C5", "value_degrees": 112.7}
{"angle": "C3-Si2-C4", "value_degrees": 108.7}
{"angle": "C3-Si2-C5", "value_degrees": 112.2}
{"angle": "C4-Si2-C5", "value_degrees": 104.5}
{"angle": "Si2-C5-C6", "value_degrees": 131.0}
{"angle": "C5-C6-C7", "value_degrees": 125.8}
{"angle": "C6-C7-C8", "value_degrees": 120.4}
{"angle": "C6-C7-C13", "value_degrees": 120.6}
{"angle": "C8-C7-C13", "value_degrees": 119.0}
{"angle": "C7-C8-C9", "value_degrees": 120.1}
{"angle": "C8-C9-C10", "value_degrees": 120.7}
{"angle": "C9-C10-C11", "value_degrees": 119.5}